**Tautomers (computed, gas phase, 298.15 K, machine-learned potential, ±0.03 eV)**

tautomer A	tautomer B	ΔH (A to B) (eV)	ΔG (A to B) (eV)
OCC(O)=Nc1ccccc1	O=C(CO)Nc1ccccc1	-0.469	-0.481
OC=C(O)Nc1ccccc1	O=C(CO)Nc1ccccc1	-1.055	-1.066
O=CC(O)Nc1ccccc1	O=C(CO)Nc1ccccc1	-0.723	-0.731
OC(=CS)Nc1cccc(-c2ccccc2)c1	O=C(CS)Nc1cccc(-c2ccccc2)c1	-0.828	-0.838
OC(CS)=Nc1cccc(-c2ccccc2)c1	O=C(CS)Nc1cccc(-c2ccccc2)c1	-0.502	-0.511
OC(C=S)Nc1cccc(-c2ccccc2)c1	O=C(CS)Nc1cccc(-c2ccccc2)c1	-1.210	-1.223
OC(=CS)Nc1cccc(C(F)(F)F)c1	O=C(CS)Nc1cccc(C(F)(F)F)c1	-0.845	-0.860
OC(CS)=Nc1cccc(C(F)(F)F)c1	O=C(CS)Nc1cccc(C(F)(F)F)c1	-0.511	-0.526
OC(C=S)Nc1cccc(C(F)(F)F)c1	O=C(CS)Nc1cccc(C(F)(F)F)c1	-1.194	-1.208
OCc1cccc(NC(O)C=S)c1	O=C(CS)Nc1cccc(CO)c1	-1.258	-1.261
OCc1cccc(N=C(O)CS)c1	O=C(CS)Nc1cccc(CO)c1	-0.522	-0.529
OCc1cccc(NC(O)=CS)c1	O=C(CS)Nc1cccc(CO)c1	-0.844	-0.848
OC(C=S)Nc1cccc(Cl)c1	O=C(CS)Nc1cccc(Cl)c1	-1.193	-1.207
OC(=CS)Nc1cccc(Cl)c1	O=C(CS)Nc1cccc(Cl)c1	-0.968	-0.974
OC(CS)=Nc1cccc(Cl)c1	O=C(CS)Nc1cccc(Cl)c1	-0.507	-0.520
OC(C=S)N=C1C=CCC(S)=C1	O=C(CS)Nc1cccc(S)c1	-2.174	-2.180
OC(=CS)N=C1CC=CC(=S)C1	O=C(CS)Nc1cccc(S)c1	-1.986	-2.004
OC(C=S)NC1=CC=CC(=S)C1	O=C(CS)Nc1cccc(S)c1	-2.136	-2.139
OC(C=S)N=C1C=CCC(=S)C1	O=C(CS)Nc1cccc(S)c1	-2.402	-2.423
O=[N+]([O-])C=C(O)Nc1cccc(Br)c1	O=C(C[N+](=O)[O-])Nc1cccc(Br)c1	-0.400	-0.437
[O-][N+](O)=C=C(O)Nc1cccc(Br)c1	O=C(C[N+](=O)[O-])Nc1cccc(Br)c1	-2.350	-2.342
O=C(C=[N+]([O-])O)Nc1cccc(Br)c1	O=C(C[N+](=O)[O-])Nc1cccc(Br)c1	-0.283	-0.293
[O-][N+](O)=CC(O)=Nc1cccc(Br)c1	O=C(C[N+](=O)[O-])Nc1cccc(Br)c1	-0.777	-0.793
O=C(C=[N+]([O-])O)Nc1cccc(C(=O)O)c1	O=C(C[N+](=O)[O-])Nc1cccc(C(=O)O)c1	-0.280	-0.316
O=C(O)c1cccc(NC(O)=C=[N+]([O-])O)c1	O=C(C[N+](=O)[O-])Nc1cccc(C(=O)O)c1	-2.342	-2.337
O=C(O)c1cccc(N=C(O)C[N+](=O)[O-])c1	O=C(C[N+](=O)[O-])Nc1cccc(C(=O)O)c1	-0.533	-0.541
O=C(O)c1cccc(NC(O)=C[N+](=O)[O-])c1	O=C(C[N+](=O)[O-])Nc1cccc(C(=O)O)c1	-0.402	-0.439
O=C(C=[N+]([O-])O)Nc1cccc(C(F)(F)F)c1	O=C(C[N+](=O)[O-])Nc1cccc(C(F)(F)F)c1	-0.277	-0.289
[O-][N+](O)=C=C(O)Nc1cccc(C(F)(F)F)c1	O=C(C[N+](=O)[O-])Nc1cccc(C(F)(F)F)c1	-2.448	-2.432
O=[N+]([O-])C=C(O)Nc1cccc(C(F)(F)F)c1	O=C(C[N+](=O)[O-])Nc1cccc(C(F)(F)F)c1	-0.423	-0.458
[O-][N+](O)=CC(O)=Nc1cccc(C(F)(F)F)c1	O=C(C[N+](=O)[O-])Nc1cccc(C(F)(F)F)c1	-0.768	-0.786
[O-][N+](O)=C=C(O)Nc1cccc(C2CC2)c1	O=C(C[N+](=O)[O-])Nc1cccc(C2CC2)c1	-2.386	-2.372
O=[N+]([O-])C=C(O)Nc1cccc(C2CC2)c1	O=C(C[N+](=O)[O-])Nc1cccc(C2CC2)c1	-0.358	-0.389
O=[N+]([O-])CC(O)=Nc1cccc(C2CC2)c1	O=C(C[N+](=O)[O-])Nc1cccc(C2CC2)c1	-0.524	-0.524
O=C(C=[N+]([O-])O)Nc1cccc(C2CC2)c1	O=C(C[N+](=O)[O-])Nc1cccc(C2CC2)c1	-0.339	-0.342
[O-][N+](O)=C=C(O)Nc1cccc(Cl)c1	O=C(C[N+](=O)[O-])Nc1cccc(Cl)c1	-2.352	-2.343
O=C(C=[N+]([O-])O)Nc1cccc(Cl)c1	O=C(C[N+](=O)[O-])Nc1cccc(Cl)c1	-0.285	-0.296
O=[N+]([O-])C=C(O)Nc1cccc(Cl)c1	O=C(C[N+](=O)[O-])Nc1cccc(Cl)c1	-0.401	-0.437
O=[N+]([O-])CC(O)=Nc1cccc(Cl)c1	O=C(C[N+](=O)[O-])Nc1cccc(Cl)c1	-0.517	-0.525
O=C1C=CCC(=NC(O)=C[N+](=O)[O-])C1	O=C(C[N+](=O)[O-])Nc1cccc(O)c1	-1.365	-1.371
O=C(C[N+](=O)[O-])N=C1C=CC=C(O)C1	O=C(C[N+](=O)[O-])Nc1cccc(O)c1	-1.269	-1.237
O=C1CC=CC(=NC(=O)C=[N+]([O-])O)C1	O=C(C[N+](=O)[O-])Nc1cccc(O)c1	-1.573	-1.534
[O-][N+](O)=C=C(O)N=C1C=CC=C(O)C1	O=C(C[N+](=O)[O-])Nc1cccc(O)c1	-3.397	-3.387